# Reaction energies (calculated, gas phase, 298.15 K, ±4 kJ/mol)

reaction	ΔH (kJ/mol)	Gibbs energy of reaction (kJ/mol)
O=C(O)CC=CC(=O)Cc1ccccc1 + ClCl (chlorine) → O=C(C=CC(Cl)C(=O)O)Cc1ccccc1 + Cl (hydrogen chloride)	-97.1	-94.8
O=C(O)CC=CC(=O)Cc1ccccc1 + CO (methanol) → COC(=O)CC=CC(=O)Cc1ccccc1 + O (water)	-19.6	-12.7
O=C(O)CC=CC(=O)Cc1ccccc1 + ClCl (chlorine) → O=C(O)CC=CC(=O)Cc1cccc(Cl)c1 + Cl (hydrogen chloride)	-122.6	-119.3
O=C(O)CC=CC(=O)Cc1ccccc1 + O[N+](=O)[O-] (nitric acid) → O=C(O)CC=CC(=O)Cc1ccc([N+](=O)[O-])cc1 + O (water)	-128.1	-120.9
O=C(O)CC=CC(=O)Cc1ccccc1 + CN (methylamine) → CN=C(C=CCC(=O)O)Cc1ccccc1 + O (water)	-4.2	1.3
O=C(O)CC=CC(=O)Cc1ccccc1 → CC=CC(=O)Cc1ccccc1 + O=C=O (carbon dioxide)	-33.7	-79.1
O=C(O)CC=CC(=O)Cc1ccccc1 + Cl (hydrogen chloride) → O=C(O)CC(Cl)CC(=O)Cc1ccccc1	-62.2	-12.7
O=C(O)CC=CC(=O)Cc1ccccc1 + O[N+](=O)[O-] (nitric acid) → O=C(O)CC=CC(=O)Cc1ccccc1[N+](=O)[O-] + O (water)	-120.5	-110.7